**Computed geometry of COC/N=C/C=C\SC, C6H11NOS (isolated molecules, Å, at the energy minimum)**

Rotational constants (GHz): 2.796, 0.576, 0.498

20
C6H11NOS
C -2.4027 0.8860 -1.7668
O -2.7756 0.1633 -0.6088
C -2.5535 -1.2178 -0.7387
N -1.2130 -1.6971 -0.4811
C -0.3613 -0.8787 0.0012
C 0.9890 -1.3164 0.3071
C 1.9650 -0.4961 0.7323
S 1.8187 1.2344 0.9110
C 3.2779 1.5432 1.9215
H -1.3406 0.7714 -1.9949
H -2.6137 1.9328 -1.5705
H -2.9856 0.5565 -2.6308
H -2.8246 -1.5488 -1.7459
H -3.2137 -1.7099 -0.0249
H -0.6214 0.1608 0.2108
H 1.2027 -2.3677 0.1723
H 2.9490 -0.8941 0.9480
H 3.3658 2.6214 2.0246
H 4.1683 1.1609 1.4281
H 3.1693 1.0960 2.9056